Computed deprotonation enthalpies (gas phase, 298.15 K, ±2 kJ/mol)

**C#CN1CCC(C=O)C1**

| ion formed | atom | deprotonation enthalpy (kJ/mol) |
| --- | --- | --- |
| C#CN1CC[C-](C=O)C1 | C | 1490 |
| [C-]#CN1CCC(C=O)C1 | C | 1570 |

**C#CN1CCC(CC)C1**

| ion formed | atom | deprotonation enthalpy (kJ/mol) |
| --- | --- | --- |
| [C-]#CN1CCC(CC)C1 | C | 1600 |

**C#CN1CCC(CN)C1**

| ion formed | atom | deprotonation enthalpy (kJ/mol) |
| --- | --- | --- |
| [C-]#CN1CCC(CN)C1 | C | 1592 |
| C#CN1CCC(C[NH-])C1 | N | 1625 |

**C#CN1CCC(CO)C1**

| ion formed | atom | deprotonation enthalpy (kJ/mol) |
| --- | --- | --- |
| C#CN1CCC(C[O-])C1 | O | 1541 |
| [C-]#CN1CCC(CO)C1 | C | 1563 |

**C#CN1CCC(Cl)C1**

| ion formed | atom | deprotonation enthalpy (kJ/mol) |
| --- | --- | --- |
| [C-]#CN1CCC(Cl)C1 | C | 1581 |

**C#CN1CCC(N(C)C)C1**

| ion formed | atom | deprotonation enthalpy (kJ/mol) |
| --- | --- | --- |
| [C-]#CN1CCC(N(C)C)C1 | C | 1596 |

**C#CN1CCC(N)C1**

| ion formed | atom | deprotonation enthalpy (kJ/mol) |
| --- | --- | --- |
| [C-]#CN1CCC(N)C1 | C | 1586 |
| C#CN1CCC([NH-])C1 | N | 1613 |

**C#CN1CCC(NC(C)=O)C1**

| ion formed | atom | deprotonation enthalpy (kJ/mol) |
| --- | --- | --- |
| C#CN1CCC([N-]C(C)=O)C1 | N | 1469 |
| C#CN1CCC(NC([CH2-])=O)C1 | C | 1551 |
| [C-]#CN1CCC(NC(C)=O)C1 | C | 1569 |

**C#CN1CCC(O)C1**

| ion formed | atom | deprotonation enthalpy (kJ/mol) |
| --- | --- | --- |
| C#CN1CCC([O-])C1 | O | 1532 |
| [C-]#CN1CCC(O)C1 | C | 1581 |

**C#CN1CCC(S)C1**

| ion formed | atom | deprotonation enthalpy (kJ/mol) |
| --- | --- | --- |
| C#CN1CCC([S-])C1 | S | 1441 |
| [C-]#CN1CCC(S)C1 | C | 1582 |

**C#CN1CCC(SC)C1**

| ion formed | atom | deprotonation enthalpy (kJ/mol) |
| --- | --- | --- |
| [C-]#CN1CCC(SC)C1 | C | 1582 |

**C#CN1CCC(c2ccccc2)C1**

| ion formed | atom | deprotonation enthalpy (kJ/mol) |
| --- | --- | --- |
| [C-]#CN1CCC(c2ccccc2)C1 | C | 1588 |